Electron affinities of radicals, computed (gas phase, 298.15 K, ±0.5 kcal/mol):

| radical | anion | electron affinity (kcal/mol) |
| --- | --- | --- |
| CP(C)C1COC[N]1 | CP(C)C1COC[N-]1 | 29.6 |
| [CH2]S(=O)(=O)CC(Br)C(=C)C | C=C(C)C(Br)CS([CH2-])(=O)=O | 60.0 |
| FC1COC([S])(OCc2ccccc2)C1 | FC1COC([S-])(OCc2ccccc2)C1 | 65.9 |